Calculated conformers (isolated molecules, atoms numbered as in the SMILES, hydrogens last, ±0.1 kcal/mol):

**C=C/C=C/CCC(C)=O**

| conformer | shape | energy above the lowest (kcal/mol) |
| --- | --- | --- |
| 1 | C1-C2-C3-C4 -179°; C3-C4-C5-C6 -113°; C4-C5-C6-C7 -67°; C5-C6-C7-C8 169° | 0.00 |
| 2 | C1-C2-C3-C4 -180°; C3-C4-C5-C6 -116°; C4-C5-C6-C7 -179°; C5-C6-C7-C8 -178° | 0.27 |
| 3 | C1-C2-C3-C4 -180°; C3-C4-C5-C6 0°; C4-C5-C6-C7 -180°; C5-C6-C7-C8 180° | 0.53 |
| 4 | C1-C2-C3-C4 -180°; C3-C4-C5-C6 -107°; C4-C5-C6-C7 66°; C5-C6-C7-C8 -121° | 0.70 |
| 5 | C1-C2-C3-C4 -180°; C3-C4-C5-C6 -123°; C4-C5-C6-C7 58°; C5-C6-C7-C8 54° | 1.03 |

**C=C/C=C/CCF**

| conformer | shape | energy above the lowest (kcal/mol) |
| --- | --- | --- |
| 1 | C1-C2-C3-C4 180°; C3-C4-C5-C6 -121°; C4-C5-C6-F7 -63° | 0.00 |
| 2 | C1-C2-C3-C4 179°; C3-C4-C5-C6 -7°; C4-C5-C6-F7 68° | 0.82 |
| 3 | C1-C2-C3-C4 -34°; C3-C4-C5-C6 -119°; C4-C5-C6-F7 -62° | 2.99 |
| 4 | C1-C2-C3-C4 -34°; C3-C4-C5-C6 114°; C4-C5-C6-F7 176° | 3.00 |
| 5 | C1-C2-C3-C4 -36°; C3-C4-C5-C6 -7°; C4-C5-C6-F7 69° | 3.80 |

**C=C/C=C\CCF**

| conformer | shape | energy above the lowest (kcal/mol) |
| --- | --- | --- |
| 1 | C1-C2-C3-C4 -179°; C3-C4-C5-C6 -105°; C4-C5-C6-F7 -176° | 0.00 |
| 2 | C1-C2-C3-C4 46°; C3-C4-C5-C6 -114°; C4-C5-C6-F7 66° | 2.80 |
| 3 | C1-C2-C3-C4 -40°; C3-C4-C5-C6 -139°; C4-C5-C6-F7 -63° | 2.81 |
| 4 | C1-C2-C3-C4 40°; C3-C4-C5-C6 136°; C4-C5-C6-F7 176° | 3.13 |
| 5 | C1-C2-C3-C4 175°; C3-C4-C5-C6 -8°; C4-C5-C6-F7 74° | 3.32 |

**C=C/C=C/CCc1ccccc1**

| conformer | shape | energy above the lowest (kcal/mol) |
| --- | --- | --- |
| 1 | C1-C2-C3-C4 -180°; C3-C4-C5-C6 -117°; C4-C5-C6-C7 -63°; C5-C6-C7-C8 -77° | 0.00 |
| 2 | C1-C2-C3-C4 178°; C3-C4-C5-C6 108°; C4-C5-C6-C7 -66°; C5-C6-C7-C8 95° | 0.04 |
| 3 | C1-C2-C3-C4 -180°; C3-C4-C5-C6 117°; C4-C5-C6-C7 179°; C5-C6-C7-C8 89° | 0.09 |
| 4 | C1-C2-C3-C4 180°; C3-C4-C5-C6 0°; C4-C5-C6-C7 -180°; C5-C6-C7-C8 -89° | 0.37 |
| 5 | C1-C2-C3-C4 180°; C3-C4-C5-C6 2°; C4-C5-C6-C7 68°; C5-C6-C7-C8 -134° | 1.37 |